**Enthalpies of isomers, computed (gas phase, 298.15 K, from a machine-learned potential, ±0.012 eV)**

C15H28N2O2Si:

| isomer | ΔH relative to the lowest isomer listed (eV) |
| --- | --- |
| CC(=O)C[C@H](C)[C@H]1C[C@H]2CCN[C@]21N[Si](C)(C)CC=O | 0.037 |
| CC(=O)C[C@H](C)[C@@H]1C[C@H]2CCN[C@]21N[Si](C)(C)CC=O | 0.000 |
| CC(=O)C[C@H](C)[C@H]1C[C@H]2CCN[C@@]21N[Si](C)(C)CC=O | 1.146 |
| CC(=O)C[C@H](C)[C@@H]1C[C@H]2CCN[C@@]21N[Si](C)(C)CC=O | 1.265 |

C12H12ClFO:

| isomer | ΔH relative to the lowest isomer listed (eV) |
| --- | --- |
| C=C[C@H](Cl)OC/C=C\c1ccc(F)cc1 | 0.084 |
| C=C[C@H](Cl)OC/C=C/c1ccc(F)cc1 | 0.000 |